Calculated bonds broken and formed (gas phase, 298.15 K, bond dissociation enthalpies in kJ/mol, machine-learned potential, ±2 kJ/mol):

FC1CCCC(C(F)(F)F)N1 + ClCl -> Cl + FC1CCCC(Cl)(C(F)(F)F)N1: ΔH -120.6 kJ/mol
  broken: H-C in FC1CCCC(C(F)(F)F)N1 387.4, Cl-Cl in ClCl 242.0
  formed: H-Cl in Cl 431.1, C-Cl in FC1CCCC(Cl)(C(F)(F)F)N1 318.9